Enthalpies of homolysis (computed, isolated molecules, 298.15 K, machine-learned potential, ±1.9 kJ/mol)

**O=C(O)OCCl**

| bond | radicals formed | enthalpy of homolysis (kJ/mol) |
| --- | --- | --- |
| C-O | O=[C]OCCl + hydroxyl radical, [OH] | 470 |
| O-H | [O]C(=O)OCCl + hydrogen atom, [H] | 466 |
| C-H | O=C(O)O[CH]Cl + hydrogen atom, [H] | 415 |
| C-O | O=[C]O + [O]CCl | 409 |
| C-O | [O]C(=O)O + [CH2]Cl | 361 |
| C-Cl | [CH2]OC(=O)O + chlorine atom, [Cl] | 346 |

**CC(=O)CC(=O)CC#N**

| bond | radicals formed | enthalpy of homolysis (kJ/mol) |
| --- | --- | --- |
| C-C | [CH2]C(=O)CC(C)=O + [C]#N | 475 |
| C-H | [CH2]C(=O)CC(=O)CC#N + hydrogen atom, [H] | 405 |
| C-H | CC(=O)[CH]C(=O)CC#N + hydrogen atom, [H] | 391 |
| C-H | CC(=O)CC(=O)[CH]C#N + hydrogen atom, [H] | 379 |
| C-C | methyl radical, [CH3] + N#CCC(=O)C[C]=O | 363 |
| C-C | [CH2]C(C)=O + N#CC[C]=O | 339 |
| C-C | acetyl radical, C[C]=O + [CH2]C(=O)CC#N | 324 |
| C-C | CC(=O)C[C]=O + [CH2]C#N | 321 |

**N#CC(=O)C(=O)[SiH3]**

| bond | radicals formed | enthalpy of homolysis (kJ/mol) |
| --- | --- | --- |
| C-C | [C]#N + O=[C]C(=O)[SiH3] | 408 |
| Si-H | N#CC(=O)C(=O)[SiH2] + hydrogen atom, [H] | 372 |
| C-Si | N#CC(=O)[C]=O + [SiH3] | 293 |
| C-C | N#C[C]=O + O=[C][SiH3] | 273 |

**CSCNC(=O)CCl**

| bond | radicals formed | enthalpy of homolysis (kJ/mol) |
| --- | --- | --- |
| N-H | CSC[N]C(=O)CCl + hydrogen atom, [H] | 459 |
| C-N | CSC[NH] + O=[C]CCl | 413 |
| C-H | [CH2]SCNC(=O)CCl + hydrogen atom, [H] | 396 |
| C-H | CSCNC(=O)[CH]Cl + hydrogen atom, [H] | 390 |
| C-N | [CH2]SC + [NH]C(=O)CCl | 385 |
| C-H | CS[CH]NC(=O)CCl + hydrogen atom, [H] | 383 |
| C-C | CSCN[C]=O + [CH2]Cl | 358 |
| C-Cl | [CH2]C(=O)NCSC + chlorine atom, [Cl] | 334 |
| C-S | methyl radical, [CH3] + O=C(CCl)NC[S] | 315 |
| C-S | C[S] + [CH2]NC(=O)CCl | 282 |